# Computed heats of reaction (isolated molecules, 298.15 K, from a machine-learned potential, ±0.5 kcal/mol)

reaction: type; reaction enthalpy (kcal/mol); Gibbs energy of reaction (kcal/mol)
- COCC(=O)Cl + methane, C -> CCOC + O=CCl: exchange of groups with methane; 7.9; 5.9
- COCC(=O)Cl + water, O -> COCC(=O)O + hydrogen chloride, Cl: hydrolysis of the acyl chloride; -8.6; -8.0
- C[Si](C)(C)CC(=O)Cl + chlorine, ClCl -> C[Si](C)(C)C(Cl)C(=O)Cl + hydrogen chloride, Cl: chlorination of a saturated carbon; -22.7; -22.1
- C[Si](C)(C)CC(=O)Cl + methane, C -> acetyl chloride, CC(=O)Cl + C[Si](C)(C)C: exchange of groups with methane; 4.2; 3.1